Conformers, calculated (isolated molecules, atoms numbered as in the SMILES, hydrogens last, ±0.004 eV):

**CC(C)(C)c1c(NN)ccc2cnc(/C=N/O)cc12**

conformer	shape	ΔE (eV)
1	C1-C2-C5-C6 -123°; C5-C6-N7-N8 -154°; C6-N7-N8-H30 -86°; N13-C14-C15-N16 180°; C15-N16-O17-H36 180°	0.000
2	C1-C2-C5-C6 -114°; C5-C6-N7-N8 159°; C6-N7-N8-H30 149°; N13-C14-C15-N16 178°; C15-N16-O17-H36 179°	0.022
3	C1-C2-C5-C6 -16°; C5-C6-N7-N8 -62°; C6-N7-N8-H30 -81°; N13-C14-C15-N16 176°; C15-N16-O17-H36 179°	0.079

**CC(C)(C)c1c(NN)ccc2cnc(/C=N\O)cc12**

conformer	shape	ΔE (eV)
1	C1-C2-C5-C6 -112°; C5-C6-N7-N8 159°; C6-N7-N8-H30 -93°; N13-C14-C15-N16 0°; C15-N16-O17-H36 0°; hydrogen bond O17-H···N13 1.75 Å	0.000
2	C1-C2-C5-C6 -124°; C5-C6-N7-N8 -154°; C6-N7-N8-H30 -87°; N13-C14-C15-N16 -175°; C15-N16-O17-H36 179°	0.023
3	C1-C2-C5-C6 -16°; C5-C6-N7-N8 -68°; C6-N7-N8-H30 91°; N13-C14-C15-N16 -178°; C15-N16-O17-H36 180°	0.082
4	C1-C2-C5-C6 -131°; C5-C6-N7-N8 -62°; C6-N7-N8-H30 162°; N13-C14-C15-N16 -179°; C15-N16-O17-H36 180°	0.100

**CC(C)(C)c1c(NO)cc(CCO)cc1S(N)(=O)=O**

conformer	shape	ΔE (eV)
1	C1-C2-C5-C6 75°; C5-C6-N7-O8 132°; C6-N7-O8-H30 128°; C9-C10-C11-C12 89°; C10-C11-C12-O13 63°	0.000
2	C1-C2-C5-C6 -77°; C5-C6-N7-O8 -132°; C6-N7-O8-H30 -128°; C9-C10-C11-C12 84°; C10-C11-C12-O13 63°	0.003
3	C1-C2-C5-C6 79°; C5-C6-N7-O8 -145°; C6-N7-O8-H30 -124°; C9-C10-C11-C12 -74°; C10-C11-C12-O13 70°	0.060
4	C1-C2-C5-C6 -40°; C5-C6-N7-O8 -167°; C6-N7-O8-H30 117°; C9-C10-C11-C12 -87°; C10-C11-C12-O13 -178°	0.114
5	C1-C2-C5-C6 81°; C5-C6-N7-O8 -157°; C6-N7-O8-H30 118°; C9-C10-C11-C12 86°; C10-C11-C12-O13 -66°	0.123

**CC(C)(C)c1c(O)cc(B(O)O)c2nncnc12**

conformer	shape	ΔE (eV)
1	C1-C2-C5-C6 -120°; C5-C6-O7-H28 -179°; C8-C9-B10-O11 0°; C9-B10-O11-H30 -180°; C9-B10-O12-H31 0°; hydrogen bond O12-H···N14 1.92 Å	0.000
2	C1-C2-C5-C6 -61°; C5-C6-O7-H28 180°; C8-C9-B10-O11 180°; C9-B10-O11-H30 0°; C9-B10-O12-H31 180°; hydrogen bond O11-H···N14 1.92 Å	0.038

**CC(C)(C)c1c(O)cccc1S(N)(=O)=O**

conformer	shape	ΔE (eV)
1	C1-C2-C5-C6 74°; C5-C6-O7-H25 -177°; C10-C11-S12-N13 104°; C11-S12-N13-H29 -129°	0.000
2	C1-C2-C5-C6 -50°; C5-C6-O7-H25 -9°; C10-C11-S12-N13 -15°; C11-S12-N13-H29 130°	0.017
3	C1-C2-C5-C6 170°; C5-C6-O7-H25 179°; C10-C11-S12-N13 124°; C11-S12-N13-H29 141°	0.073

**CC(C)(C)c1c(OC(=O)c2ncn(C(F)F)n2)ccnc1S**

conformer	shape	ΔE (eV)
1	C1-C2-C5-C6 4°; C5-C6-O7-C8 -108°; C6-O7-C8-O9 2°; O7-C8-C10-N11 -7°; C12-N13-C14-F15 47°	0.000
2	C1-C2-C5-C6 -113°; C5-C6-O7-C8 -112°; C6-O7-C8-O9 3°; O7-C8-C10-N11 176°; C12-N13-C14-F15 70°	0.004
3	C1-C2-C5-C6 -179°; C5-C6-O7-C8 128°; C6-O7-C8-O9 -1°; O7-C8-C10-N11 7°; C12-N13-C14-F15 74°	0.007
4	C1-C2-C5-C6 180°; C5-C6-O7-C8 124°; C6-O7-C8-O9 -2°; O7-C8-C10-N11 -178°; C12-N13-C14-F15 51°	0.010